## Bonds broken and formed, computed (isolated molecules, 298.15 K, bond dissociation enthalpies in kcal/mol, from a machine-learned potential, ±0.4 kcal/mol)

CCNCC(F)(F)F + Br -> FC(F)(F)CNCBr + C; broken C-C in CCNCC(F)(F)F 83.2, Br-H in Br 87.2; formed C-Br in FC(F)(F)CNCBr 68.0, C-H in C 104.7; ΔH 170.4 - 172.7 = -2.3 kcal/mol

CCNCN + Br -> NCBr + CCN; broken C-N in CCNCN 77.9, Br-H in Br 87.2; formed C-Br in NCBr 68.1, N-H in CCN 99.5; ΔH 165.1 - 167.6 = -2.5 kcal/mol